Conformers of CN(/C=C/CCl)CCC(=O)O (computed, isolated molecules, atoms numbered as in the SMILES, hydrogens last, machine-learned potential, ±0.1 kcal/mol)

conformer,shape,relative energy (kcal/mol)
1,C1-N2-C3-C4 -5°; C3-C4-C5-Cl6 -103°; C1-N2-C7-C8 -66°; N2-C7-C8-C9 -60°; C7-C8-C9-O10 -65°,0.00
2,C1-N2-C3-C4 -159°; C3-C4-C5-Cl6 -110°; C1-N2-C7-C8 -125°; N2-C7-C8-C9 69°; C7-C8-C9-O10 16°,1.15
3,C1-N2-C3-C4 -5°; C3-C4-C5-Cl6 108°; C1-N2-C7-C8 -73°; N2-C7-C8-C9 79°; C7-C8-C9-O10 29°,1.31
4,C1-N2-C3-C4 -7°; C3-C4-C5-Cl6 -111°; C1-N2-C7-C8 -69°; N2-C7-C8-C9 -179°; C7-C8-C9-O10 -2°,1.33
5,C1-N2-C3-C4 -7°; C3-C4-C5-Cl6 -111°; C1-N2-C7-C8 -69°; N2-C7-C8-C9 178°; C7-C8-C9-O10 -79°,1.97